# Conformers of C[C@H](C[Si](C)(C)C)OC(=O)CC=O (calculated, gas phase, atoms numbered as in the SMILES, hydrogens last, ±0.4 kJ/mol)

| conformer | shape | energy above the lowest (kJ/mol) |
| --- | --- | --- |
| 1 | C1-C2-C3-Si4 -174°; C2-C3-Si4-C5 82°; C1-C2-O8-C9 -85°; C2-O8-C9-O10 0°; O8-C9-C11-C12 121° | 0.0 |
| 2 | C1-C2-C3-Si4 -175°; C2-C3-Si4-C5 -158°; C1-C2-O8-C9 -82°; C2-O8-C9-O10 -1°; O8-C9-C11-C12 139° | 0.3 |
| 3 | C1-C2-C3-Si4 172°; C2-C3-Si4-C5 179°; C1-C2-O8-C9 -87°; C2-O8-C9-O10 -1°; O8-C9-C11-C12 -172° | 2.9 |
| 4 | C1-C2-C3-Si4 64°; C2-C3-Si4-C5 159°; C1-C2-O8-C9 -82°; C2-O8-C9-O10 0°; O8-C9-C11-C12 -169° | 3.9 |
| 5 | C1-C2-C3-Si4 174°; C2-C3-Si4-C5 -62°; C1-C2-O8-C9 -86°; C2-O8-C9-O10 0°; O8-C9-C11-C12 -19° | 4.2 |